# Conformers, calculated (isolated molecules, atoms numbered as in the SMILES, hydrogens last, from a machine-learned potential, ±0.1 kcal/mol)

## COC/C(=N\O)c1ccc([N+](=O)[O-])cc1

| conformer | shape | energy above the lowest (kcal/mol) |
| --- | --- | --- |
| 1 | C1-O2-C3-C4 70°; O2-C3-C4-N5 -106°; C4-N5-O6-H21 180°; C3-C4-C7-C8 162°; C9-C10-N11-O12 0° | 0.00 |
| 2 | C1-O2-C3-C4 68°; O2-C3-C4-N5 -139°; C4-N5-O6-H21 180°; C3-C4-C7-C8 -158°; C9-C10-N11-O12 179° | 0.27 |
| 3 | C1-O2-C3-C4 69°; O2-C3-C4-N5 -125°; C4-N5-O6-H21 -180°; C3-C4-C7-C8 -169°; C9-C10-N11-O12 179° | 0.27 |
| 4 | C1-O2-C3-C4 176°; O2-C3-C4-N5 -103°; C4-N5-O6-H21 179°; C3-C4-C7-C8 -19°; C9-C10-N11-O12 180° | 1.01 |
| 5 | C1-O2-C3-C4 177°; O2-C3-C4-N5 -156°; C4-N5-O6-H21 180°; C3-C4-C7-C8 -149°; C9-C10-N11-O12 -179° | 1.15 |

## COC/C(C)=N/O

| conformer | shape | energy above the lowest (kcal/mol) |
| --- | --- | --- |
| 1 | C1-O2-C3-C4 -69°; O2-C3-C4-C5 -56°; C4-N6-O7-H16 179° | 0.00 |
| 2 | C1-O2-C3-C4 177°; O2-C3-C4-C5 -55°; C4-N6-O7-H16 179° | 0.64 |
| 3 | C1-O2-C3-C4 -77°; O2-C3-C4-C5 -179°; C4-N6-O7-H16 179° | 2.70 |
| 4 | C1-O2-C3-C4 75°; O2-C3-C4-C5 -79°; C4-N6-O7-H16 -179° | 3.20 |

16
COC/C(C)=N/O conformer 1, 0.00 kcal/mol
C -0.825 -1.545 1.315
O 0.529 -1.475 0.915
C 0.991 -0.142 0.848
C 0.355 0.616 -0.282
C 0.449 0.085 -1.676
N -0.246 1.696 0.041
O -0.781 2.331 -1.093
H -1.081 -2.598 1.381
H -0.967 -1.074 2.292
H -1.486 -1.057 0.595
H 2.066 -0.211 0.681
H 0.808 0.390 1.785
H 0.974 -0.866 -1.682
H -0.547 -0.052 -2.095
H 0.966 0.799 -2.315
H -1.204 3.102 -0.711

16
COC/C(C)=N/O conformer 2, 0.64 kcal/mol
C 1.555 1.686 -1.409
O 0.700 1.178 -0.412
C 0.166 -0.074 -0.785
C -0.661 -0.589 0.348
C -0.060 -0.731 1.708
N -1.865 -0.899 0.052
O -2.538 -1.407 1.176
H 1.917 2.650 -1.064
H 2.406 1.018 -1.576
H 1.023 1.819 -2.356
H 0.985 -0.778 -0.991
H -0.453 0.009 -1.682
H 0.977 -0.410 1.698
H -0.611 -0.126 2.426
H -0.127 -1.766 2.042
H -3.413 -1.580 0.824

16
COC/C(C)=N/O conformer 3, 2.70 kcal/mol
C 0.238 -0.828 -2.247
O -0.837 -0.073 -1.724
C -0.449 0.799 -0.707
C -0.192 0.180 0.643
C 0.214 1.100 1.752
N -0.340 -1.079 0.774
O -0.073 -1.471 2.102
H -0.162 -1.414 -3.069
H 1.023 -0.166 -2.627
H 0.658 -1.496 -1.496
H -1.254 1.528 -0.589
H 0.451 1.362 -0.995
H 0.272 2.127 1.398
H -0.502 1.043 2.569
H 1.182 0.804 2.153
H -0.228 -2.416 2.064

16
COC/C(C)=N/O conformer 4, 3.20 kcal/mol
C -1.155 -1.685 -0.925
O 0.242 -1.702 -0.735
C 0.863 -0.439 -0.876
C 0.633 0.487 0.288
C -0.646 1.245 0.464
N 1.622 0.579 1.094
O 1.327 1.446 2.157
H -1.420 -1.166 -1.852
H -1.476 -2.720 -0.995
H -1.678 -1.210 -0.093
H 0.517 0.041 -1.800
H 1.929 -0.636 -0.951
H -0.431 2.293 0.666
H -1.200 0.864 1.323
H -1.271 1.167 -0.422
H 2.145 1.434 2.658

## COC/C(CC(C)=O)=N/O

| conformer | shape | energy above the lowest (kcal/mol) |
| --- | --- | --- |
| 1 | C1-O2-C3-C4 -71°; O2-C3-C4-C5 -56°; C3-C4-C5-C6 -96°; C4-C5-C6-C7 -160°; C4-N9-O10-H21 -179° | 0.00 |
| 2 | C1-O2-C3-C4 -78°; O2-C3-C4-C5 -54°; C3-C4-C5-C6 100°; C4-C5-C6-C7 -173°; C4-N9-O10-H21 179° | 0.15 |
| 3 | C1-O2-C3-C4 175°; O2-C3-C4-C5 -56°; C3-C4-C5-C6 82°; C4-C5-C6-C7 36°; C4-N9-O10-H21 -178° | 0.22 |
| 4 | C1-O2-C3-C4 175°; O2-C3-C4-C5 -54°; C3-C4-C5-C6 -88°; C4-C5-C6-C7 -163°; C4-N9-O10-H21 -180° | 0.38 |
| 5 | C1-O2-C3-C4 177°; O2-C3-C4-C5 -54°; C3-C4-C5-C6 -98°; C4-C5-C6-C7 -151°; C4-N9-O10-H21 -180° | 0.39 |

## COC/C(CC1CCC1)=N/O

| conformer | shape | energy above the lowest (kcal/mol) |
| --- | --- | --- |
| 1 | C1-O2-C3-C4 -68°; O2-C3-C4-C5 -56°; C3-C4-C5-C6 -96°; C4-C5-C6-C7 173°; C4-N10-O11-H26 178° | 0.00 |
| 2 | C1-O2-C3-C4 -68°; O2-C3-C4-C5 -57°; C3-C4-C5-C6 -82°; C4-C5-C6-C7 -71°; C4-N10-O11-H26 178° | 0.31 |
| 3 | C1-O2-C3-C4 76°; O2-C3-C4-C5 62°; C3-C4-C5-C6 -106°; C4-C5-C6-C7 78°; C4-N10-O11-H26 177° | 0.34 |
| 4 | C1-O2-C3-C4 179°; O2-C3-C4-C5 -56°; C3-C4-C5-C6 -94°; C4-C5-C6-C7 175°; C4-N10-O11-H26 178° | 0.69 |
| 5 | C1-O2-C3-C4 178°; O2-C3-C4-C5 -53°; C3-C4-C5-C6 -88°; C4-C5-C6-C7 70°; C4-N10-O11-H26 177° | 0.71 |

## COC/C(CCF)=N/O

| conformer | shape | energy above the lowest (kcal/mol) |
| --- | --- | --- |
| 1 | C1-O2-C3-C4 -72°; O2-C3-C4-C5 -59°; C3-C4-C5-C6 -100°; C4-C5-C6-F7 61°; C4-N8-O9-H19 179° | 0.00 |
| 2 | C1-O2-C3-C4 176°; O2-C3-C4-C5 -57°; C3-C4-C5-C6 -98°; C4-C5-C6-F7 62°; C4-N8-O9-H19 178° | 0.37 |
| 3 | C1-O2-C3-C4 -70°; O2-C3-C4-C5 -58°; C3-C4-C5-C6 -25°; C4-C5-C6-F7 -63°; C4-N8-O9-H19 -178° | 0.55 |
| 4 | C1-O2-C3-C4 -76°; O2-C3-C4-C5 -59°; C3-C4-C5-C6 98°; C4-C5-C6-F7 178°; C4-N8-O9-H19 -178° | 0.58 |
| 5 | C1-O2-C3-C4 178°; O2-C3-C4-C5 -57°; C3-C4-C5-C6 -98°; C4-C5-C6-F7 177°; C4-N8-O9-H19 178° | 1.37 |

19
COC/C(CCF)=N/O conformer 1, 0.00 kcal/mol
C -1.899 0.525 1.881
O -1.999 0.516 0.471
C -1.320 -0.582 -0.103
C 0.170 -0.422 -0.010
C 0.816 0.771 -0.650
C 1.436 0.418 -1.985
F 0.444 -0.033 -2.852
N 0.797 -1.340 0.621
O 2.185 -1.104 0.626
H -0.862 0.613 2.215
H -2.323 -0.389 2.306
H -2.464 1.382 2.233
H -1.612 -1.522 0.374
H -1.611 -0.601 -1.152
H 1.604 1.153 -0.002
H 0.065 1.547 -0.786
H 1.897 1.291 -2.444
H 2.168 -0.378 -1.881
H 2.511 -1.847 1.138

19
COC/C(CCF)=N/O conformer 2, 0.37 kcal/mol
C -0.190 1.756 -2.531
O 0.117 0.623 -1.751
C 0.426 0.985 -0.422
C 0.639 -0.268 0.366
C -0.453 -1.293 0.432
C -1.269 -1.163 1.700
F -1.895 0.081 1.725
N 1.761 -0.357 0.971
O 1.840 -1.541 1.726
H 0.652 2.453 -2.563
H -0.404 1.406 -3.537
H -1.065 2.280 -2.136
H -0.409 1.547 0.016
H 1.329 1.600 -0.378
H -1.101 -1.177 -0.435
H -0.016 -2.290 0.412
H -2.050 -1.921 1.739
H -0.641 -1.231 2.585
H 2.729 -1.491 2.082

19
COC/C(CCF)=N/O conformer 3, 0.55 kcal/mol
C 0.102 1.155 2.162
O -0.948 0.908 1.248
C -0.966 -0.436 0.802
C 0.197 -0.732 -0.102
C 0.401 0.052 -1.366
C -0.867 0.655 -1.920
F -1.751 -0.366 -2.263
N 0.995 -1.639 0.317
O 2.072 -1.832 -0.562
H 1.082 1.010 1.701
H 0.027 0.493 3.029
H 0.003 2.187 2.484
H -0.940 -1.131 1.645
H -1.903 -0.563 0.263
H 0.864 -0.590 -2.113
H 1.109 0.862 -1.168
H -1.366 1.293 -1.194
H -0.659 1.222 -2.825
H 2.549 -2.548 -0.138

19
COC/C(CCF)=N/O conformer 4, 0.58 kcal/mol
C -0.647 1.330 -1.831
O -1.287 1.324 -0.570
C -0.373 1.534 0.489
C 0.430 0.297 0.772
C -0.279 -0.969 1.153
C -0.444 -1.883 -0.046
F -1.058 -3.057 0.362
N 1.696 0.411 0.634
O 2.354 -0.798 0.910
H 0.114 0.549 -1.905
H -1.416 1.155 -2.577
H -0.170 2.296 -2.018
H -0.977 1.785 1.360
H 0.304 2.364 0.269
H 0.295 -1.493 1.915
H -1.265 -0.726 1.549
H -1.077 -1.423 -0.803
H 0.524 -2.142 -0.472
H 3.277 -0.555 0.808

## COC/C(CCF)=N\O

| conformer | shape | energy above the lowest (kcal/mol) |
| --- | --- | --- |
| 1 | C1-O2-C3-C4 179°; O2-C3-C4-C5 -1°; C3-C4-C5-C6 179°; C4-C5-C6-F7 -180°; C4-N8-O9-H19 180° | 0.00 |
| 2 | C1-O2-C3-C4 -179°; O2-C3-C4-C5 -2°; C3-C4-C5-C6 -75°; C4-C5-C6-F7 180°; C4-N8-O9-H19 -179° | 0.15 |
| 3 | C1-O2-C3-C4 75°; O2-C3-C4-C5 38°; C3-C4-C5-C6 52°; C4-C5-C6-F7 59°; C4-N8-O9-H19 179° | 0.60 |
| 4 | C1-O2-C3-C4 72°; O2-C3-C4-C5 65°; C3-C4-C5-C6 -173°; C4-C5-C6-F7 179°; C4-N8-O9-H19 -180° | 1.23 |

19
COC/C(CCF)=N\O conformer 1, 0.00 kcal/mol
C 1.962 2.312 -0.138
O 0.865 1.474 0.148
C 0.971 0.253 -0.540
C -0.199 -0.619 -0.188
C -1.227 -0.136 0.785
C -2.340 -1.131 1.012
F -3.234 -0.584 1.926
N -0.354 -1.782 -0.693
O 0.699 -2.079 -1.581
H 1.816 3.235 0.414
H 2.902 1.848 0.173
H 2.018 2.535 -1.208
H 0.992 0.410 -1.625
H 1.900 -0.269 -0.279
H -1.642 0.807 0.426
H -0.739 0.094 1.732
H -1.970 -2.066 1.425
H -2.887 -1.341 0.095
H 0.468 -2.960 -1.882

19
COC/C(CCF)=N\O conformer 2, 0.15 kcal/mol
C -1.589 2.149 -0.523
O -0.885 1.093 0.092
C -0.554 0.094 -0.841
C 0.163 -1.025 -0.142
C 0.476 -0.958 1.322
C 1.634 -0.018 1.590
F 1.883 0.017 2.955
N 0.549 -2.073 -0.765
O 0.207 -1.990 -2.129
H -2.520 1.790 -0.970
H -0.985 2.622 -1.303
H -1.817 2.878 0.248
H 0.083 0.494 -1.639
H -1.452 -0.305 -1.326
H 0.737 -1.958 1.663
H -0.396 -0.605 1.870
H 2.540 -0.370 1.097
H 1.403 0.995 1.267
H 0.525 -2.829 -2.467

19
COC/C(CCF)=N\O conformer 3, 0.60 kcal/mol
C 1.428 0.418 -1.848
O 0.489 -0.578 -1.500
C 0.633 -0.977 -0.151
C 0.083 0.063 0.792
C -1.167 0.796 0.408
C -2.295 -0.140 0.033
F -2.579 -0.985 1.098
N 0.584 0.362 1.928
O 1.743 -0.385 2.207
H 1.310 1.316 -1.234
H 1.257 0.670 -2.890
H 2.449 0.048 -1.726
H 1.676 -1.188 0.086
H 0.061 -1.898 -0.033
H -0.974 1.431 -0.461
H -1.463 1.432 1.240
H -3.200 0.420 -0.195
H -2.028 -0.761 -0.820
H 1.995 -0.042 3.067

19
COC/C(CCF)=N\O conformer 4, 1.23 kcal/mol
C 2.092 -1.125 0.702
O 1.407 -1.422 -0.501
C 0.011 -1.519 -0.299
C -0.587 -0.155 -0.054
C -0.530 0.826 -1.185
C -0.995 2.214 -0.818
F -0.877 3.025 -1.941
N -1.100 0.251 1.044
O -1.084 -0.735 2.045
H 1.911 -1.898 1.452
H 1.782 -0.161 1.114
H 3.150 -1.090 0.461
H -0.218 -2.195 0.523
H -0.400 -1.924 -1.224
H -1.136 0.448 -2.012
H 0.498 0.868 -1.551
H -2.037 2.224 -0.507
H -0.386 2.646 -0.028
H -1.501 -0.277 2.778